Electron affinities of radicals (computed, isolated molecules, 298.15 K, machine-learned potential, ±0.5 kcal/mol):

radical,anion,electron affinity (kcal/mol)
[CH2]C(=O)ON=CS(C)(=O)=O,[CH2-]C(=O)ON=CS(C)(=O)=O,60.1
[CH2]S(=O)(=O)C=NOC(C)=O,[CH2-]S(=O)(=O)C=NOC(C)=O,67.5